Enthalpies of homolysis of C#CC(C=C)SC=Cc1ccc(F)cc1, computed (isolated molecules, 298.15 K, from a machine-learned potential, ±3 kJ/mol):

bond: radicals formed | enthalpy of homolysis (kJ/mol)
C-S: C#C[CH]C=C + Fc1ccc(C=C[S])cc1 | 175
C-H: C#C[C](C=C)SC=Cc1ccc(F)cc1 + hydrogen atom, [H] | 311
C-C: C#C[CH]SC=Cc1ccc(F)cc1 + vinyl radical, [CH]=C | 348
C-S: C#CC([S])C=C + [CH]=Cc1ccc(F)cc1 | 369
C-H: C#CC(C=C)S[C]=Cc1ccc(F)cc1 + hydrogen atom, [H] | 432
C-H: C#CC(C=C)SC=[C]c1ccc(F)cc1 + hydrogen atom, [H] | 436
C-C: [C]#C + C=C[CH]SC=Cc1ccc(F)cc1 | 440
C-H: C#CC([C]=C)SC=Cc1ccc(F)cc1 + hydrogen atom, [H] | 462
C-H: C#CC(C=C)SC=Cc1[c]cc(F)cc1 + hydrogen atom, [H] | 463
C-H: [CH]=CC(C#C)SC=Cc1ccc(F)cc1 + hydrogen atom, [H] | 469
C-H: C#CC(C=C)SC=Cc1c[c]c(F)cc1 + hydrogen atom, [H] | 481
C-C: [CH]=CSC(C#C)C=C + Fc1cc[c]cc1 | 493
C-F: C#CC(C=C)SC=Cc1cc[c]cc1 + fluorine atom, [F] | 530
C-H: [C]#CC(C=C)SC=Cc1ccc(F)cc1 + hydrogen atom, [H] | 554